Deprotonation enthalpy by substituent, calculated (gas phase, 298.15 K, from a machine-learned potential, ±3 kJ/mol)

substituent	molecule	product	deprotonation enthalpy (kJ/mol)
cyclopropyl	N#Cc1ccc(C(N)(O)CC2CC2)cc1	N#Cc1ccc(C(N)([O-])CC2CC2)cc1	1472.0
methoxymethyl	COCCC(N)(O)c1ccc(C#N)cc1	COCCC(N)([O-])c1ccc(C#N)cc1	1480.3
H	CC(N)(O)c1ccc(C#N)cc1	CC(N)([O-])c1ccc(C#N)cc1	1481.4
carbamoyl	N#Cc1ccc(C(N)(O)CC(N)=O)cc1	N#Cc1ccc(C(N)([O-])CC(N)=O)cc1	1424.2
methylthio	CSCC(N)(O)c1ccc(C#N)cc1	CSCC(N)([O-])c1ccc(C#N)cc1	1459.8
tert-butyl	CC(C)(C)CC(N)(O)c1ccc(C#N)cc1	CC(C)(C)CC(N)([O-])c1ccc(C#N)cc1	1461.9
dimethylphosphino	CP(C)CC(N)(O)c1ccc(C#N)cc1	CP(C)CC(N)([O-])c1ccc(C#N)cc1	1462.6
vinyl	C=CCC(N)(O)c1ccc(C#N)cc1	C=CCC(N)([O-])c1ccc(C#N)cc1	1470.2